Calculated enthalpies of homolysis (isolated molecules, 298.15 K, machine-learned potential, ±0.5 kcal/mol)

NS(=O)(=O)c1ccn[nH]1:

bond	radicals formed	enthalpy of homolysis (kcal/mol)
C-H	NS(=O)(=O)c1[c]cn[nH]1 + [H] (hydrogen atom)	121.6
C-H	NS(=O)(=O)c1c[c]n[nH]1 + [H] (hydrogen atom)	118.0
N-H	NS(=O)(=O)C1=CC=N[N]1 + [H] (hydrogen atom)	110.0
N-H	[NH]S(=O)(=O)c1ccn[nH]1 + [H] (hydrogen atom)	106.7
C-S	N[S](=O)=O + [c]1ccn[nH]1	88.9
N-S	[NH2] (amino radical) + O=[S](=O)c1ccn[nH]1	77.9

NS(=O)(=O)c1ccnc(F)c1Br:

bond	radicals formed	enthalpy of homolysis (kcal/mol)
C-F	NS(=O)(=O)c1ccn[c]c1Br + [F] (fluorine atom)	124.7
C-H	NS(=O)(=O)c1[c]cnc(F)c1Br + [H] (hydrogen atom)	116.6
C-H	NS(=O)(=O)c1c[c]nc(F)c1Br + [H] (hydrogen atom)	110.0
N-H	[NH]S(=O)(=O)c1ccnc(F)c1Br + [H] (hydrogen atom)	108.1
C-S	N[S](=O)=O + Fc1ncc[c]c1Br	81.3
C-Br	NS(=O)(=O)c1[c]c(F)ncc1 + [Br] (bromine atom)	81.0
N-S	[NH2] (amino radical) + O=[S](=O)c1ccnc(F)c1Br	79.3